## Calculated geometry and vibrations (gas phase, Å, at the energy minimum)

### O=C(/C=C\CO)c1ccccc1, C10H10O2

Frequencies (harmonic, cm-1): 36, 48, 114, 155, 160, 198, 294, 347, 385, 409, 442, 478, 517, 606, 624, 692, 699, 708, 761, 822, 856, 865, 928, 955, 999, 1008, 1016, 1017, 1029, 1054, 1058, 1083, 1106, 1176, 1198, 1216, 1269, 1271, 1333, 1352, 1383, 1437, 1456, 1484, 1511, 1530, 1628, 1648, 1660, 1706, 3030, 3114, 3162, 3185, 3190, 3196, 3203, 3211, 3215, 3747
Zero-point energy: 4.834 eV
Entropy at 298.15 K (vibrations below 60 cm^-1 counted as 60): 426.6 J/(mol K)
Rotational constants (GHz): 2.798, 0.468, 0.410

22
O=C(/C=C\CO)c1ccccc1
C -1.56 0.06 -0.71
H -0.64 -1.37 -2.93
C 0.46 1.60 0.80
O -2.02 -2.73 -2.19
H 2.96 2.16 3.02
C 1.33 2.30 1.63
H 3.13 -0.30 2.86
C -2.17 -0.34 -1.84
C 1.52 -0.47 1.45
H 1.59 -1.54 1.36
H -0.27 2.14 0.22
C -1.72 -1.46 -2.74
C 0.55 0.21 0.71
C -0.34 -0.59 -0.18
C 2.29 1.62 2.38
H -1.43 -2.81 -1.43
C 2.38 0.23 2.29
H -2.24 -1.40 -3.69
H -1.98 0.88 -0.15
H -3.07 0.19 -2.13
H 1.27 3.38 1.70
O -0.06 -1.75 -0.44

### C#C[C@@H](CC(=O)c1ccn[nH]1)[C@@H]1C[C@@H](C#N)[C@@H]1C(F)(F)F, C14H12F3N3O

Frequencies (harmonic, cm-1): 13, 27, 53, 55, 64, 87, 91, 97, 116, 144, 166, 185, 187, 232, 242, 249, 296, 334, 348, 374, 418, 467, 494, 503, 532, 534, 556, 571, 606, 613, 654, 660, 665, 696, 713, 737, 774, 812, 834, 841, 901, 912, 934, 950, 968, 982, 990, 1006, 1043, 1056, 1058, 1085, 1114, 1141, 1143, 1152, 1158, 1200, 1212, 1233, 1247, 1258, 1277, 1278, 1284, 1307, 1316, 1332, 1343, 1346, 1401, 1411, 1428, 1458, 1462, 1485, 1501, 1587, 1728, 2174, 2291, 3043, 3053, 3076, 3090, 3098, 3113, 3124, 3172, 3261, 3276, 3461, 3658
Zero-point energy: 6.609 eV
Entropy at 298.15 K (vibrations below 60 cm^-1 counted as 60): 604.2 J/(mol K)
Rotational constants (GHz): 0.496, 0.172, 0.157

33
C#C[C@@H](CC(=O)c1ccn[nH]1)[C@@H]1C[C@@H](C#N)[C@@H]1C(F)(F)F
N 4.72 -0.21 0.55
C -1.65 1.12 -2.38
H 1.72 -0.24 -1.10
F 0.01 -2.18 3.26
C 2.49 -1.56 0.57
N -2.09 1.44 -4.55
C -1.20 0.97 0.12
H -1.13 1.61 4.54
H 0.70 -1.64 -0.68
H -2.07 -0.43 -3.74
C 0.85 -0.21 0.99
H -2.15 1.39 0.45
H 2.68 -2.61 0.37
F 0.20 -3.05 1.30
C -1.60 2.48 -2.61
C -0.99 1.16 3.59
C 1.38 -0.89 -0.30
C -0.85 0.63 2.52
H 2.17 -0.86 2.70
C -0.64 0.03 1.20
H -1.18 -0.91 1.14
O -1.57 -0.94 -1.29
H -0.52 1.81 -0.04
C 0.88 -2.46 2.30
C 1.64 -1.24 1.83
H 1.36 0.75 1.12
H -1.39 3.26 -1.89
F 1.73 -3.38 2.78
H -1.94 3.52 -4.56
C 3.74 -0.82 0.56
C -1.88 2.62 -3.97
N -1.95 0.55 -3.57
C -1.47 0.27 -1.20

### C#C[C@@H](CC(=O)c1ccn[nH]1)[C@@H]1C[C@H](C#N)[C@@H]1C(F)(F)F, C14H12F3N3O

Frequencies (harmonic, cm-1): 23, 34, 53, 60, 65, 81, 96, 108, 123, 135, 142, 180, 213, 230, 241, 262, 306, 336, 367, 397, 419, 482, 508, 529, 531, 542, 547, 589, 606, 616, 654, 657, 664, 675, 708, 733, 771, 806, 810, 843, 892, 901, 930, 936, 964, 971, 1006, 1027, 1045, 1061, 1066, 1094, 1111, 1120, 1140, 1164, 1174, 1199, 1225, 1241, 1247, 1255, 1265, 1270, 1289, 1303, 1319, 1335, 1348, 1357, 1391, 1414, 1437, 1457, 1478, 1492, 1503, 1588, 1713, 2175, 2294, 3062, 3071, 3085, 3093, 3100, 3123, 3128, 3163, 3262, 3280, 3459, 3659
Zero-point energy: 6.622 eV
Entropy at 298.15 K (vibrations below 60 cm^-1 counted as 60): 601.1 J/(mol K)
Rotational constants (GHz): 0.749, 0.160, 0.142

33
C#C[C@@H](CC(=O)c1ccn[nH]1)[C@@H]1C[C@H](C#N)[C@@H]1C(F)(F)F
C 0.83 0.55 -1.21
N 3.17 2.41 1.14
H 1.12 3.62 -1.05
H 0.73 1.42 -1.85
N -2.01 -5.30 -0.63
H -2.18 -1.66 1.60
H 0.04 -0.86 1.14
H 3.65 1.71 1.68
N 3.40 3.70 1.33
F -2.62 -1.99 -1.61
C -0.50 -1.07 0.22
C -1.56 -4.34 -0.15
C -0.96 -3.16 0.44
C 1.87 0.79 -0.14
C -0.56 0.20 -0.62
H -1.22 0.04 -1.48
C -2.96 -1.73 -0.34
H -0.16 -2.44 -1.47
F -3.48 -0.50 -0.31
H 2.60 5.40 0.42
O 2.38 -0.14 0.47
H 1.12 -2.57 -0.23
H 1.17 -0.29 -1.81
C -1.48 2.22 0.85
H -0.53 -3.43 1.40
C 0.07 -2.36 -0.41
C 2.24 2.17 0.18
C -1.79 -1.85 0.61
C 2.60 4.32 0.46
H -1.84 3.03 1.44
C -1.09 1.31 0.17
F -3.93 -2.58 -0.00
C 1.85 3.41 -0.29